Bond lengths and angles (computed, gas phase, atoms numbered as in the SMILES, hydrogens last)

CP(C)N[C@@H](C(=O)O)c1ccccc1

| bond | length (Å) |
| --- | --- |
| C1-P2 | 1.840 |
| P2-C3 | 1.827 |
| P2-N4 | 1.707 |
| N4-C5 | 1.450 |
| C5-C6 | 1.513 |
| C6=O7 | 1.203 |
| C6-O8 | 1.343 |
| C5-C9 | 1.522 |
| C9:C10 | 1.391 |
| C10:C11 | 1.392 |
| C11:C12 | 1.389 |
| C12:C13 | 1.393 |
| C13:C14 | 1.389 |
| C14:C9 | 1.395 |

| angle | value (degrees) |
| --- | --- |
| C1-P2-C3 | 98.2 |
| C1-P2-N4 | 104.6 |
| C3-P2-N4 | 97.9 |
| P2-N4-C5 | 118.2 |
| N4-C5-C6 | 108.4 |
| N4-C5-C9 | 114.4 |
| C6-C5-C9 | 108.7 |
| C5-C6-O7 | 124.7 |
| C5-C6-O8 | 111.9 |
| O7-C6-O8 | 123.3 |
| C5-C9-C10 | 120.0 |
| C5-C9-C14 | 120.5 |
| C10-C9-C14 | 119.4 |
| C9-C10-C11 | 120.4 |

CP(C)N[C@@H](C(N)=O)C(=O)O

| bond | length (Å) |
| --- | --- |
| C1-P2 | 1.834 |
| P2-C3 | 1.826 |
| P2-N4 | 1.727 |
| N4-C5 | 1.446 |
| C5-C6 | 1.530 |
| C6-N7 | 1.333 |
| C6=O8 | 1.229 |
| C5-C9 | 1.540 |
| C9=O10 | 1.202 |
| C9-O11 | 1.324 |

| angle | value (degrees) |
| --- | --- |
| C1-P2-C3 | 98.7 |
| C1-P2-N4 | 103.0 |
| C3-P2-N4 | 98.1 |
| P2-N4-C5 | 116.3 |
| N4-C5-C6 | 114.1 |
| N4-C5-C9 | 111.5 |
| C6-C5-C9 | 110.7 |
| C5-C6-N7 | 115.2 |
| C5-C6-O8 | 120.3 |
| N7-C6-O8 | 124.5 |
| C5-C9-O10 | 121.1 |
| C5-C9-O11 | 115.7 |
| O10-C9-O11 | 123.1 |

CP(C)N[C@@H](Cc1ccccc1)C(=O)O

| bond | length (Å) |
| --- | --- |
| C1-P2 | 1.838 |
| P2-C3 | 1.829 |
| P2-N4 | 1.719 |
| N4-C5 | 1.458 |
| C5-C6 | 1.536 |
| C6-C7 | 1.505 |
| C7:C8 | 1.396 |
| C8:C9 | 1.392 |
| C9:C10 | 1.389 |
| C10:C11 | 1.392 |
| C11:C12 | 1.390 |
| C5-C13 | 1.536 |
| C13=O14 | 1.202 |
| C13-O15 | 1.333 |
| C12:C7 | 1.397 |

| angle | value (degrees) |
| --- | --- |
| C1-P2-C3 | 98.4 |
| C1-P2-N4 | 104.4 |
| C3-P2-N4 | 100.1 |
| P2-N4-C5 | 124.2 |
| N4-C5-C6 | 113.7 |
| N4-C5-C13 | 111.0 |
| C6-C5-C13 | 110.5 |
| C5-C6-C7 | 112.2 |
| C6-C7-C8 | 120.5 |
| C6-C7-C12 | 120.7 |
| C8-C7-C12 | 118.7 |
| C7-C8-C9 | 120.9 |
| C8-C9-C10 | 119.9 |
| C9-C10-C11 | 119.7 |

CS(=O)(=O)[C@@H](NC(N)=O)C(=O)O

| bond | length (Å) |
| --- | --- |
| C1-S2 | 1.764 |
| S2=O3 | 1.434 |
| S2=O4 | 1.430 |
| S2-C5 | 1.831 |
| C5-N6 | 1.426 |
| N6-C7 | 1.379 |
| C7-N8 | 1.368 |
| C7=O9 | 1.216 |
| C5-C10 | 1.518 |
| C10=O11 | 1.202 |
| C10-O12 | 1.330 |

| angle | value (degrees) |
| --- | --- |
| C1-S2-O3 | 109.0 |
| C1-S2-O4 | 108.5 |
| C1-S2-C5 | 102.4 |
| O3-S2-O4 | 120.6 |
| O3-S2-C5 | 106.8 |
| O4-S2-C5 | 108.0 |
| S2-C5-N6 | 111.0 |
| S2-C5-C10 | 108.1 |
| N6-C5-C10 | 109.0 |
| C5-N6-C7 | 118.9 |
| N6-C7-N8 | 114.2 |
| N6-C7-O9 | 122.4 |
| N8-C7-O9 | 123.4 |
| C5-C10-O11 | 122.9 |